## Calculated conformers (isolated molecules, atoms numbered as in the SMILES, hydrogens last, ±0.1 kcal/mol)

### ClN1CCN(Cl)CC1

conformer,shape,relative energy (kcal/mol)
1,Cl1 on N2 axial; Cl6 on N5 equatorial,0.00
2,Cl1 on N2 axial; Cl6 on N5 axial,1.23

### ClN1CCN(c2ccccc2)CC1

conformer,shape,relative energy (kcal/mol)
1,C4-N5-C6-C7 -125°,0.00
2,C4-N5-C6-C7 125°,1.51
3,C4-N5-C6-C7 175°,3.03
4,C4-N5-C6-C7 17°,7.18